Calculated deprotonation enthalpies of COC1CCC(S)CC1 (isolated molecules, 298.15 K, machine-learned potential, ±0.02 eV)

ion formed	atom	deprotonation enthalpy (eV)
COC1CCC([S-])CC1	S	15.225